# Calculated bonds broken and formed (isolated molecules, 298.15 K, bond dissociation enthalpies in kJ/mol, from a machine-learned potential, ±2 kJ/mol)

CSCOCN + methane (C) → CCOCSC + ammonia (N): ΔH -8.9 kJ/mol
  broken: C-N in CSCOCN 370.0, C-H in methane (C) 438.0
  formed: C-C in CCOCSC 368.3, N-H in ammonia (N) 448.6

COc1ccc2c(C(F)(F)F)c[nH]c2c1 + chlorine (ClCl) → FC(F)(F)c1c[nH]c2cc(OCCl)ccc12 + hydrogen chloride (Cl): ΔH -126.7 kJ/mol
  broken: C-H in COc1ccc2c(C(F)(F)F)c[nH]c2c1 408.0, Cl-Cl in chlorine (ClCl) 242.0
  formed: C-Cl in FC(F)(F)c1c[nH]c2cc(OCCl)ccc12 345.6, H-Cl in hydrogen chloride (Cl) 431.1

OC[SiH2]OCOc1ccccc1 + hydrogen chloride (Cl) → OC[SiH2]OCCl + phenol (Oc1ccccc1): ΔH 16.0 kJ/mol
  broken: C-O in OC[SiH2]OCOc1ccccc1 302.7, Cl-H in hydrogen chloride (Cl) 431.1
  formed: C-Cl in OC[SiH2]OCCl 351.2, O-H in phenol (Oc1ccccc1) 366.6